## Calculated bond dissociation enthalpies (gas phase, 298.15 K, from a machine-learned potential, ±2 kJ/mol)

### C1=CC(Oc2ccccc2)CO1

bond: radicals formed | bond dissociation enthalpy (kJ/mol)
- C-H: [C]1=COCC1Oc1ccccc1 + hydrogen atom, [H] | 497.2
- C-H: [C]1=CC(Oc2ccccc2)CO1 + hydrogen atom, [H] | 485.2
- C-H: [c]1ccc(OC2C=COC2)cc1 + hydrogen atom, [H] | 475.7
- C-H: [c]1cccc(OC2C=COC2)c1 + hydrogen atom, [H] | 470.6
- C-H: [c]1ccccc1OC1C=COC1 + hydrogen atom, [H] | 467.9
- C-O: [O]C1C=COC1 + phenyl radical, [c]1ccccc1 | 425.6
- C-H: [CH]1OC=CC1Oc1ccccc1 + hydrogen atom, [H] | 399.0
- C-H: C1=C[C](Oc2ccccc2)CO1 + hydrogen atom, [H] | 360.2
- C-O: [CH]1C=COC1 + phenoxy radical, [O]c1ccccc1 | 214.6

### C1=CC(c2ccco2)CO1

- C-H: [c]1ccoc1C1C=COC1 + hydrogen atom, [H] | 500.1
- C-H: [C]1=COCC1c1ccco1 + hydrogen atom, [H] | 498.1
- C-H: [c]1coc(C2C=COC2)c1 + hydrogen atom, [H] | 498.1
- C-H: [c]1ccc(C2C=COC2)o1 + hydrogen atom, [H] | 497.7
- C-H: [C]1=CC(c2ccco2)CO1 + hydrogen atom, [H] | 483.4
- C-H: [CH]1OC=CC1c1ccco1 + hydrogen atom, [H] | 395.0
- C-C: [CH]1C=COC1 + [c]1ccco1 | 392.1
- C-H: C1=C[C](c2ccco2)CO1 + hydrogen atom, [H] | 304.6

### C1=CC(c2ccncc2)CO1

- C-H: [C]1=COCC1c1ccncc1 + hydrogen atom, [H] | 497.8
- C-H: [C]1=CC(c2ccncc2)CO1 + hydrogen atom, [H] | 486.6
- C-H: [c]1cnccc1C1C=COC1 + hydrogen atom, [H] | 473.3
- C-H: [c]1cc(C2C=COC2)ccn1 + hydrogen atom, [H] | 447.9
- C-H: [CH]1OC=CC1c1ccncc1 + hydrogen atom, [H] | 394.1
- C-C: [CH]1C=COC1 + [c]1ccncc1 | 355.9
- C-H: C1=C[C](c2ccncc2)CO1 + hydrogen atom, [H] | 309.4

### C1=COCC1

- C-H: [C]1=COCC1 + hydrogen atom, [H] | 495.6
- C-H: [C]1=CCCO1 + hydrogen atom, [H] | 486.1
- C-H: [CH]1CC=CO1 + hydrogen atom, [H] | 391.1
- C-H: [CH]1C=COC1 + hydrogen atom, [H] | 344.4